**Electron affinities of radicals, computed (gas phase, 298.15 K, from a machine-learned potential, ±2 kJ/mol)**

radical,anion,electron affinity (kJ/mol)
O=C1[CH]CC(F)CC1,O=C1[CH-]CC(F)CC1,180
COC1[CH]C(=O)N(C#N)CC1,COC1[CH-]C(=O)N(C#N)CC1,252
CSc1cc(C(F)(F)F)nc(C([NH])=O)n1,CSc1cc(C(F)(F)F)nc(C([NH-])=O)n1,316